Enthalpies of homolysis, calculated (isolated molecules, 298.15 K, machine-learned potential, ±2 kJ/mol)

CC(=O)COCCN

| bond | radicals formed | enthalpy of homolysis (kJ/mol) |
| --- | --- | --- |
| C-O | [CH2]C(C)=O + NCC[O] | 329 |
| C-C | acetyl radical (C[C]=O) + [CH2]OCCN | 331 |
| C-C | [CH2]OCC(C)=O + [CH2]N | 338 |
| C-H | CC(=O)[CH]OCCN + hydrogen atom ([H]) | 352 |
| C-C | methyl radical ([CH3]) + NCCOC[C]=O | 353 |
| C-O | CC(=O)C[O] + [CH2]CN | 361 |
| C-N | [CH2]COCC(C)=O + amino radical ([NH2]) | 364 |
| C-H | CC(=O)COC[CH]N + hydrogen atom ([H]) | 382 |
| C-H | [CH2]C(=O)COCCN + hydrogen atom ([H]) | 400 |
| C-H | CC(=O)CO[CH]CN + hydrogen atom ([H]) | 403 |
| N-H | CC(=O)COCC[NH] + hydrogen atom ([H]) | 423 |

COC(=O)C=CC=CN

| bond | radicals formed | enthalpy of homolysis (kJ/mol) |
| --- | --- | --- |
| N-H | COC(=O)C=CC=C[NH] + hydrogen atom ([H]) | 346 |
| C-O | methyl radical ([CH3]) + NC=CC=CC([O])=O | 362 |
| C-H | [CH2]OC(=O)C=CC=CN + hydrogen atom ([H]) | 412 |
| C-O | methoxy radical (C[O]) + NC=CC=C[C]=O | 413 |
| C-H | COC(=O)C=[C]C=CN + hydrogen atom ([H]) | 428 |
| C-H | COC(=O)C=C[C]=CN + hydrogen atom ([H]) | 440 |
| C-N | [CH]=CC=CC(=O)OC + amino radical ([NH2]) | 442 |
| C-H | COC(=O)C=CC=[C]N + hydrogen atom ([H]) | 454 |
| C-C | CO[C]=O + [CH]=CC=CN | 457 |
| C-H | COC(=O)[C]=CC=CN + hydrogen atom ([H]) | 475 |
| C-C | [CH]=CC(=O)OC + [CH]=CN | 512 |